# Isomers (calculated, gas phase, 298.15 K)

## C13H14OS (±1 kJ/mol)

isomer: relative enthalpy (kJ/mol)
C=C/C=C(\SC)C(=O)c1ccc(C)cc1: 0.0
C=C/C=C(/SC)C(=O)c1ccc(C)cc1: 3.7

## C11H12BFO3 (±3 kJ/mol)

C=C(CO/C=C\B(O)O)c1ccc(F)cc1: 0.0
C=CO[C@@H](/C=C/B(O)O)c1ccc(F)cc1: 21.4
C=C[C@@H](O/C=C\c1ccc(F)cc1)B(O)O: 26.7

## C4H7BrO5S (±2 kJ/mol)

CS(=O)(=O)COC(=O)[C@@H](O)Br: 0.0
CS(=O)(=O)[C@@H](O)C(=O)OCBr: 3.3